## Reaction enthalpies from bond strengths (calculated, isolated molecules, 298.15 K, bond dissociation enthalpies in kJ/mol, ±2 kJ/mol)

O=C(O)CCC(=O)CCO + methane, C → CC(=O)CCO + propionic acid, CCC(=O)O: ΔH 10.7 kJ/mol
  broken: C-C in O=C(O)CCC(=O)CCO 357.6, C-H in methane, C 438.0
  formed: C-C in CC(=O)CCO 358.6, C-H in propionic acid, CCC(=O)O 426.3

O=CCC(=O)CC=O + bromine, BrBr → O=CBr + O=CCC(=O)CBr: ΔH -32.2 kJ/mol
  broken: C-C in O=CCC(=O)CC=O 320.9, Br-Br in bromine, BrBr 192.5
  formed: C-Br in O=CBr 283.1, C-Br in O=CCC(=O)CBr 262.5